# Conformers of C=C/C=C/CO[C@H](C=C)c1ccc(C#N)cc1, calculated (isolated molecules, atoms numbered as in the SMILES, hydrogens last, from a machine-learned potential, ±0.4 kJ/mol)

{"conformer": "1", "shape": "C1-C2-C3-C4 -180°; C3-C4-C5-O6 -122°; C4-C5-O6-C7 62°; C5-O6-C7-C8 -176°; O6-C7-C8-C9 -2°", "relative_energy_kj_per_mol": 0.0}
{"conformer": "2", "shape": "C1-C2-C3-C4 179°; C3-C4-C5-O6 7°; C4-C5-O6-C7 80°; C5-O6-C7-C8 -162°; O6-C7-C8-C9 1°", "relative_energy_kj_per_mol": 3.2}
{"conformer": "3", "shape": "C1-C2-C3-C4 180°; C3-C4-C5-O6 122°; C4-C5-O6-C7 179°; C5-O6-C7-C8 -169°; O6-C7-C8-C9 -1°", "relative_energy_kj_per_mol": 4.0}
{"conformer": "4", "shape": "C1-C2-C3-C4 180°; C3-C4-C5-O6 4°; C4-C5-O6-C7 -173°; C5-O6-C7-C8 -167°; O6-C7-C8-C9 2°", "relative_energy_kj_per_mol": 4.0}
{"conformer": "5", "shape": "C1-C2-C3-C4 179°; C3-C4-C5-O6 10°; C4-C5-O6-C7 79°; C5-O6-C7-C8 -162°; O6-C7-C8-C9 -131°", "relative_energy_kj_per_mol": 5.0}